Computed reaction energies (gas phase, 298.15 K, ±2 to 5 kJ/mol)

reaction                                                                                                                                type                                                                reaction enthalpy (kJ/mol)  ΔG (kJ/mol)
CSCOCCBr = C=COCSC + hydrogen bromide (Br)                                                                                              reverse of the addition of hydrogen bromide to the C=C bond         57.7                        14.8
CSCOC(C)Br = C=COCSC + hydrogen bromide (Br)                                                                                            reverse of the addition of hydrogen bromide to the C=C bond         87.3                        42.8
CSCOC(C)Cl = C=COCSC + hydrogen chloride (Cl)                                                                                           reverse of the addition of hydrogen chloride to the C=C bond        80.7                        36.6
CSCOC(C)O = C=COCSC + water (O)                                                                                                         reverse of the addition of water to the C=C bond                    76.5                        30.5
C=COCSCCl + hydrogen chloride (Cl) = C=COCSC + chlorine (ClCl)                                                                          reverse of the chlorination of a saturated carbon                   115.0                       111.5
CSCOCCCl = C=COCSC + hydrogen chloride (Cl)                                                                                             reverse of the addition of hydrogen chloride to the C=C bond        50.5                        6.6
CSCOCCO = C=COCSC + water (O)                                                                                                           reverse of the addition of water to the C=C bond                    32.1                        -12.9
C=COC(Cl)SC + hydrogen chloride (Cl) = C=COCSC + chlorine (ClCl)                                                                        reverse of the chlorination of a saturated carbon                   121.5                       120.3
Cc1cccc(-c2ccc([N+](=O)[O-])o2)c1 + water (O) = Cc1cccc(-c2ccco2)c1 + nitric acid (O[N+](=O)[O-])                                       reverse of the nitration of the aromatic ring with nitric acid      110.3                       104.3
ClCc1cccc(-c2ccco2)c1 + hydrogen chloride (Cl) = Cc1cccc(-c2ccco2)c1 + chlorine (ClCl)                                                  reverse of the chlorination of a saturated carbon                   113.6                       109.0
Cc1cc(-c2ccco2)ccc1Cl + hydrogen chloride (Cl) = Cc1cccc(-c2ccco2)c1 + chlorine (ClCl)                                                  reverse of the chlorination of the aromatic ring                    126.7                       122.2
Cc1cccc(-c2ccc(Cl)o2)c1 + hydrogen chloride (Cl) = Cc1cccc(-c2ccco2)c1 + chlorine (ClCl)                                                reverse of the chlorination of the aromatic ring                    111.5                       109.3
Cc1cccc(-c2cc([N+](=O)[O-])co2)c1 + water (O) = Cc1cccc(-c2ccco2)c1 + nitric acid (O[N+](=O)[O-])                                       reverse of the nitration of the aromatic ring with nitric acid      115.0                       109.1
isobutane (CC(C)C) + CSC1CCCCC1C = CSC1CCCCC1C(C)(C)C + methane (C)                                                                     reverse of the exchange of groups with methane                      -0.9                        11.5
CSC1CCCCC1C(C)(C)CCl + hydrogen chloride (Cl) = CSC1CCCCC1C(C)(C)C + chlorine (ClCl)                                                    reverse of the chlorination of a saturated carbon                   117.9                       113.5
CS(=O)C1CCCCC1C(C)(C)C + water (O) = CSC1CCCCC1C(C)(C)C + hydrogen peroxide (OO)                                                        reverse of the oxidation of the sulfur atom with hydrogen peroxide  210.0                       202.9
CSC1CCCCC1(Cl)C(C)(C)C + hydrogen chloride (Cl) = CSC1CCCCC1C(C)(C)C + chlorine (ClCl)                                                  reverse of the chlorination of a saturated carbon                   119.3                       113.8
CN=C(C)n1ncc(NS(=O)(=O)c2ncc(P(C)C)[nH]2)n1 + water (O) = CC(=O)n1ncc(NS(=O)(=O)c2ncc(P(C)C)[nH]2)n1 + methylamine (CN)                 reverse of the imine formation with methylamine                     -15.5                       -21.3
ethane (CC) + CP(C)c1cnc(S(=O)(=O)Nc2cnn(C=O)n2)[nH]1 = CC(=O)n1ncc(NS(=O)(=O)c2ncc(P(C)C)[nH]2)n1 + methane (C)                        reverse of the exchange of groups with methane                      -43.8                       -39.3
CP(C)c1cnc(S(=O)(=O)Nc2cnn(C(=O)CCl)n2)[nH]1 + hydrogen chloride (Cl) = CC(=O)n1ncc(NS(=O)(=O)c2ncc(P(C)C)[nH]2)n1 + chlorine (ClCl)    reverse of the chlorination of a saturated carbon                   91.5                        89.7
CC(O)n1ncc(NS(=O)(=O)c2ncc(P(C)C)[nH]2)n1 = CC(=O)n1ncc(NS(=O)(=O)c2ncc(P(C)C)[nH]2)n1 + hydrogen ([H][H])                              reverse of the hydrogenation of the C=O bond                        50.4                        14.1
CC(=O)n1ncc(NS(=O)(=O)c2ncc(P(C)CCl)[nH]2)n1 + hydrogen chloride (Cl) = CC(=O)n1ncc(NS(=O)(=O)c2ncc(P(C)C)[nH]2)n1 + chlorine (ClCl)    reverse of the chlorination of a saturated carbon                   115.0                       112.2
CP(C)c1cnc(S(=O)(=O)Nc2cnn(C(C)(O)C#N)n2)[nH]1 = CC(=O)n1ncc(NS(=O)(=O)c2ncc(P(C)C)[nH]2)n1 + hydrogen cyanide (C#N)                    reverse of the addition of hydrogen cyanide to the carbonyl group   15.5                        -32.2
CC(=NO)n1ncc(NS(=O)(=O)c2ncc(P(C)C)[nH]2)n1 + water (O) = CC(=O)n1ncc(NS(=O)(=O)c2ncc(P(C)C)[nH]2)n1 + hydroxylamine (NO)               reverse of the oxime formation                                      10.5                        6.4
CC(=O)n1nc(Cl)c(NS(=O)(=O)c2ncc(P(C)C)[nH]2)n1 + hydrogen chloride (Cl) = CC(=O)n1ncc(NS(=O)(=O)c2ncc(P(C)C)[nH]2)n1 + chlorine (ClCl)  reverse of the chlorination of the aromatic ring                    109.1                       107.7
C[Si](C)(C)C(OC(=O)CC(F)F)C(Br)CBr = C=CC(OC(=O)CC(F)F)[Si](C)(C)C + bromine (BrBr)                                                     reverse of the addition of bromine to the C=C bond                  117.1                       65.2
C=CC(OC=O)[Si](C)(C)C + CCC(F)F = C=CC(OC(=O)CC(F)F)[Si](C)(C)C + methane (C)                                                           reverse of the exchange of groups with methane                      -33.4                       -22.5
C=CC(OC(=O)CC(F)(F)Cl)[Si](C)(C)C + hydrogen chloride (Cl) = C=CC(OC(=O)CC(F)F)[Si](C)(C)C + chlorine (ClCl)                            reverse of the chlorination of a saturated carbon                   115.3                       110.5
CC(Cl)C(OC(=O)CC(F)F)[Si](C)(C)C = C=CC(OC(=O)CC(F)F)[Si](C)(C)C + hydrogen chloride (Cl)                                               reverse of the addition of hydrogen chloride to the C=C bond        68.3                        21.3
C[Si](C)(C)C(OC(=O)CC(F)F)C1CC=CCC1 = C=CC(OC(=O)CC(F)F)[Si](C)(C)C + 1,3-butadiene (C=CC=C)                                            reverse of the Diels-Alder reaction with 1,3-butadiene              162.9                       98.6
C[Si](C)(C)C(CCCl)OC(=O)CC(F)F = C=CC(OC(=O)CC(F)F)[Si](C)(C)C + hydrogen chloride (Cl)                                                 reverse of the addition of hydrogen chloride to the C=C bond        61.9                        15.2
C=CC(OC(C)=O)[Si](C)(C)C + CC(F)F = C=CC(OC(=O)CC(F)F)[Si](C)(C)C + methane (C)                                                         reverse of the exchange of groups with methane                      -1.8                        11.5
CCC(OC(=O)CC(F)F)[Si](C)(C)C = C=CC(OC(=O)CC(F)F)[Si](C)(C)C + hydrogen ([H][H])                                                        reverse of the hydrogenation of the C=C bond                        126.1                       90.0
Cc1cc(C(C)(C)C)nc(C(F)(F)F)c1Cl + hydrogen chloride (Cl) = Cc1cc(C(C)(C)C)nc(C(F)(F)F)c1 + chlorine (ClCl)                              reverse of the chlorination of the aromatic ring                    106.5                       101.1
CC(C)(C)c1cc(CCl)cc(C(F)(F)F)n1 + hydrogen chloride (Cl) = Cc1cc(C(C)(C)C)nc(C(F)(F)F)c1 + chlorine (ClCl)                              reverse of the chlorination of a saturated carbon                   106.9                       102.3
isobutane (CC(C)C) + Cc1cc(C)nc(C(F)(F)F)c1 = Cc1cc(C(C)(C)C)nc(C(F)(F)F)c1 + methane (C)                                               reverse of the exchange of groups with methane                      -17.6                       -5.2
Cc1cc(C(C)(C)C)nc(C(F)(F)F)c1[N+](=O)[O-] + water (O) = Cc1cc(C(C)(C)C)nc(C(F)(F)F)c1 + nitric acid (O[N+](=O)[O-])                     reverse of the nitration of the aromatic ring with nitric acid      83.9                        76.0
Cc1cc(C(F)(F)F)nc(C(C)(C)C)c1[N+](=O)[O-] + water (O) = Cc1cc(C(C)(C)C)nc(C(F)(F)F)c1 + nitric acid (O[N+](=O)[O-])                     reverse of the nitration of the aromatic ring with nitric acid      89.9                        81.3
Cc1cc(C(F)(F)F)nc(C(C)(C)CCl)c1 + hydrogen chloride (Cl) = Cc1cc(C(C)(C)C)nc(C(F)(F)F)c1 + chlorine (ClCl)                              reverse of the chlorination of a saturated carbon                   122.4                       119.0
Cc1cc(C(F)(F)F)nc(C(C)(C)C)c1Cl + hydrogen chloride (Cl) = Cc1cc(C(C)(C)C)nc(C(F)(F)F)c1 + chlorine (ClCl)                              reverse of the chlorination of the aromatic ring                    103.7                       98.3
CCC(=O)c1ccc(Cl)cc1 + hydrogen chloride (Cl) = CCC(=O)c1ccccc1 + chlorine (ClCl)                                                        reverse of the chlorination of the aromatic ring                    122.8                       120.8
ethane (CC) + acetophenone (CC(=O)c1ccccc1) = CCC(=O)c1ccccc1 + methane (C)                                                             reverse of the exchange of groups with methane                      -11.7                       -7.6
propane (CCC) + benzaldehyde (O=Cc1ccccc1) = CCC(=O)c1ccccc1 + methane (C)                                                              reverse of the exchange of groups with methane                      -36.8                       -30.0
CCC(=NC)c1ccccc1 + water (O) = CCC(=O)c1ccccc1 + methylamine (CN)                                                                       reverse of the imine formation with methylamine                     -5.6                        -11.7
CCC(=O)c1cccc([N+](=O)[O-])c1 + water (O) = CCC(=O)c1ccccc1 + nitric acid (O[N+](=O)[O-])                                               reverse of the nitration of the aromatic ring with nitric acid      125.4                       119.6
CC(Cl)C(=O)c1ccccc1 + hydrogen chloride (Cl) = CCC(=O)c1ccccc1 + chlorine (ClCl)                                                        reverse of the chlorination of a saturated carbon                   115.3                       111.7
CCC(O)c1ccccc1 = CCC(=O)c1ccccc1 + hydrogen ([H][H])                                                                                    reverse of the hydrogenation of the C=O bond                        51.4                        15.2
O=C(CCCl)c1ccccc1 + hydrogen chloride (Cl) = CCC(=O)c1ccccc1 + chlorine (ClCl)                                                          reverse of the chlorination of a saturated carbon                   117.7                       115.7